# Calculated interaction energies of C=NCCO and CNC, H···N (gas phase, molecules kept rigid in the shapes that they have in contact, zero with the same shapes far apart, ±0.1 kcal/mol)

distance (Å): interaction energy (kcal/mol)
1.48: -4.3
1.68: -9.6
1.88: -10.8
2.08: -10.2
2.28: -8.8
2.58: -6.6
2.88: -4.7
3.38: -2.6
3.88: -1.4
4.88: -0.4
5.88: -0.2
7.88: 0.0